# Bond dissociation enthalpy by substituent, computed (gas phase, 298.15 K, from a machine-learned potential, ±0.5 kcal/mol)

| substituent | molecule | product | bond dissociation enthalpy (kcal/mol) |
| --- | --- | --- | --- |
| tert-butyl | CC(C)(C)c1cccc(Br)c1 | CC(C)(C)c1c[c]cc(Br)c1 + [H] | 112.4 |
| ethyl | CCc1cccc(Br)c1 | CCc1c[c]cc(Br)c1 + [H] | 112.6 |
| cyano | N#Cc1cccc(Br)c1 | N#Cc1c[c]cc(Br)c1 + [H] | 113.6 |
| mercapto | Sc1cccc(Br)c1 | Sc1c[c]cc(Br)c1 + [H] | 112.8 |
| trifluoromethyl | FC(F)(F)c1cccc(Br)c1 | FC(F)(F)c1c[c]cc(Br)c1 + [H] | 113.5 |

| substituent | molecule | product | bond dissociation enthalpy (kcal/mol) |
| --- | --- | --- | --- |
| vinyl | C=Cc1cc(OC(C)=O)no1 | C=Cc1[c]c(OC(C)=O)no1 + [H] | 121.7 |
| cyclopropyl | CC(=O)Oc1cc(C2CC2)on1 | CC(=O)Oc1[c]c(C2CC2)on1 + [H] | 121.7 |
| difluoromethyl | CC(=O)Oc1cc(C(F)F)on1 | CC(=O)Oc1[c]c(C(F)F)on1 + [H] | 122.7 |
| benzyl | CC(=O)Oc1cc(Cc2ccccc2)on1 | CC(=O)Oc1[c]c(Cc2ccccc2)on1 + [H] | 122.2 |
| H | CC(=O)Oc1ccon1 | CC(=O)Oc1[c]con1 + [H] | 121.7 |

| substituent | molecule | product | bond dissociation enthalpy (kcal/mol) |
| --- | --- | --- | --- |
| peroxycarboxy | CC(=O)OCc1cccc(C(=O)OO)c1 | CC(=O)OCc1[c]c(C(=O)OO)ccc1 + [H] | 114.1 |
| phenoxy | CC(=O)OCc1cccc(Oc2ccccc2)c1 | CC(=O)OCc1[c]c(Oc2ccccc2)ccc1 + [H] | 113.0 |
| nitrosooxy | CC(=O)OCc1cccc(ON=O)c1 | CC(=O)OCc1[c]c(ON=O)ccc1 + [H] | 114.2 |
| phosphono | CC(=O)OCc1cccc(P(=O)(O)O)c1 | CC(=O)OCc1[c]c(P(=O)(O)O)ccc1 + [H] | 113.4 |
| methylperoxy | COOc1cccc(COC(C)=O)c1 | COOc1[c]c(COC(C)=O)ccc1 + [H] | 115.0 |